**Bond lengths and angles of C=C[C@@H]1C[C@@H](C(C)C)CC[C@@H]1OC(C)=O, calculated (gas phase, atoms numbered as in the SMILES, hydrogens last)**

bond: length (Å)
- C1=C2: 1.333
- C2-C3: 1.500
- C3-C4: 1.537
- C4-C5: 1.530
- C5-C6: 1.537
- C6-C7: 1.527
- C6-C8: 1.527
- C5-C9: 1.530
- C9-C10: 1.525
- C10-C11: 1.513
- C11-O12: 1.441
- O12-C13: 1.343
- C13-C14: 1.500
- C13=O15: 1.205
- C11-C3: 1.529

angle: value (degrees)
- C1-C2-C3: 123.3
- C2-C3-C4: 112.3
- C2-C3-C11: 112.4
- C4-C3-C11: 108.5
- C3-C4-C5: 114.1
- C4-C5-C6: 111.6
- C4-C5-C9: 109.1
- C6-C5-C9: 111.9
- C5-C6-C7: 112.0
- C5-C6-C8: 111.9
- C7-C6-C8: 109.0
- C5-C9-C10: 112.5
- C9-C10-C11: 110.7
- C10-C11-O12: 106.6